Geometry (computed, gas phase, Å, at the energy minimum)

39
C17H21N
C -0.117 -3.056 -0.692
C 3.329 0.300 -1.174
H -0.539 -3.912 -1.211
H 1.311 3.282 0.937
H -0.940 -2.397 -0.420
H -1.575 0.397 -1.095
C 1.516 -3.249 -2.505
H 1.834 1.439 2.472
H -2.233 2.844 2.348
H 2.416 -3.697 -2.065
H 0.362 -3.405 0.230
C -3.239 -0.155 0.145
C 2.687 -0.828 -1.671
C 1.507 -1.294 -1.070
H 0.088 3.133 2.182
H -4.815 -0.477 1.569
C 1.666 0.533 0.544
H -3.521 -0.992 -0.480
C -1.760 1.716 0.582
C -0.569 2.560 0.206
H 0.847 -4.047 -2.816
C 1.030 -0.603 0.056
H -4.161 1.454 2.975
N 0.810 -2.385 -1.582
C 0.501 2.644 1.297
C -3.967 0.132 1.294
H -0.906 3.572 -0.031
C -2.145 0.631 -0.204
H -0.123 2.156 -0.704
H 0.133 -0.934 0.557
H 3.111 -1.337 -2.522
C 2.828 0.989 -0.078
C -3.597 1.217 2.084
H 1.808 -2.698 -3.396
H 0.282 0.680 2.157
H 4.238 0.637 -1.653
H 3.339 1.866 0.298
C -2.506 2.000 1.728
C 1.071 1.283 1.706

Structure: CN(C)c1cccc(CCCc2ccccc2)c1

36
C16H19N
H 1.629 1.233 -2.764
C -1.622 0.801 0.712
H 1.558 -1.392 3.109
H 2.249 1.137 -0.377
H 1.376 -3.040 -2.864
H 1.181 -0.856 -4.017
H 2.978 -0.131 1.513
C 1.253 -1.300 2.065
H -0.761 -1.139 0.317
H 2.014 -3.130 -0.484
H 1.099 1.011 3.498
C -1.506 1.942 1.522
C 0.344 0.951 2.725
N -2.597 0.705 -0.275
H -3.809 2.351 0.175
C -0.722 -0.254 0.934
C 1.567 -2.123 -2.324
C 2.184 -1.002 -0.266
C -0.538 2.002 2.516
C 0.252 -0.187 1.924
H -3.155 -0.147 -2.080
C 2.070 0.221 -0.926
C 1.712 0.276 -2.269
H -2.165 2.785 1.385
C 1.929 -2.172 -0.983
H 0.797 -2.249 1.774
H -0.474 2.890 3.131
H -2.581 2.685 -1.058
H -2.414 -1.275 -0.957
C 1.457 -0.896 -2.972
H -1.397 -0.118 -1.829
C -2.368 -0.256 -1.339
H -3.999 1.687 -1.438
C -3.269 1.924 -0.668
H 3.219 -1.870 1.389
C 2.506 -1.064 1.201

Structure: CN(C)c1cccc(CCc2ccccc2)c1

34
C16H16O2
H -2.628 -1.528 1.022
H 0.103 2.839 2.911
C -0.617 1.312 -2.618
C 1.905 2.317 -3.195
H -1.246 0.862 3.520
H -0.918 1.264 -4.737
H 0.784 3.204 0.568
H 1.509 -4.486 0.529
C 1.516 2.128 -1.875
C -1.202 -2.231 2.459
H 1.334 2.154 -5.260
H -2.856 -0.880 2.643
H -1.199 -0.423 -0.554
C 0.210 2.326 0.832
H -1.607 0.938 -2.396
C 1.033 2.006 -4.232
C 1.879 -3.556 0.953
C -1.326 0.094 1.516
C -0.230 1.503 -3.939
C -0.179 2.124 2.151
C -0.931 0.308 0.198
O -0.560 -2.943 0.252
C -0.265 -2.764 1.407
O 0.947 -3.038 1.909
H 2.798 -3.723 1.503
H 2.034 -2.837 0.154
H -0.623 -1.869 3.306
C -2.107 -1.136 1.894
H 2.892 2.701 -3.414
H -1.805 -3.075 2.804
C 0.250 1.623 -1.567
C -0.942 1.014 2.492
H 2.207 2.352 -1.073
C -0.162 1.419 -0.161

Structure: COC(=O)CCc1cccc(-c2ccccc2)c1

30
C12H14O4
C 2.733 0.443 0.505
H 1.188 4.154 0.347
C -1.359 -1.287 -0.268
O 2.212 2.608 1.280
C 0.024 -1.294 -0.098
H -3.014 -0.456 -1.351
H 1.775 4.434 2.010
H -4.017 -3.989 1.018
C -1.942 -0.456 -1.223
C -2.165 -2.186 0.598
O 2.577 2.379 -0.921
H -5.313 -2.774 0.830
H 0.876 0.996 -2.427
H 2.672 -1.482 -0.431
O -1.704 -2.916 1.442
H 3.799 0.337 0.716
C -1.132 0.361 -2.000
C 2.332 -0.470 -0.653
H 2.195 0.189 1.417
C -4.295 -2.947 1.158
H -4.179 -2.686 2.207
C 2.498 1.895 0.180
C 0.249 0.351 -1.827
H 0.447 -1.953 0.650
C 0.842 -0.479 -0.874
H -1.575 1.008 -2.743
O -3.481 -2.101 0.342
C 2.010 4.006 1.043
H 2.840 -0.138 -1.557
H 2.910 4.454 0.631

Structure: COC(=O)CCc1cccc(C(=O)OC)c1

36
C14H20O2
C 1.400 -1.677 -2.864
H -0.132 1.314 -0.345
C -1.997 0.965 2.005
H 0.625 0.655 -3.965
H 1.017 2.300 2.973
H -4.444 0.199 1.459
H 3.283 -1.636 1.623
H 2.597 -1.971 -0.704
C 0.994 0.854 1.399
C -3.678 -0.571 1.505
H 1.020 -1.757 -3.882
H 2.477 -1.517 -2.920
O -2.615 -0.166 2.375
C 0.968 0.764 -2.935
C 0.696 -0.525 -2.152
H -1.321 2.105 3.635
C 2.138 -1.179 -0.133
C -0.811 -0.807 -2.149
H 1.218 -2.629 -2.363
H 0.448 1.615 -2.495
H -3.295 -0.754 0.505
H -0.002 2.738 1.605
C 0.621 0.659 0.073
C 2.529 -0.991 1.192
C 1.175 -0.356 -0.714
H -1.025 -1.730 -1.607
C 0.318 1.908 2.235
O -2.305 1.596 1.024
H 2.267 0.157 2.986
C -0.903 1.348 2.968
H 2.034 0.989 -2.949
H -4.075 -1.483 1.937
H -0.637 0.482 3.571
H -1.173 -0.918 -3.172
H -1.369 0.001 -1.676
C 1.960 0.015 1.957

Structure: COC(=O)CCc1cccc(C(C)(C)C)c1